**Computed tautomeric equilibria (isolated molecules, 298.15 K, machine-learned potential, ±1.7 kJ/mol)**

tautomer A: tautomer B | ΔH (A to B) (kJ/mol) | ΔG (A to B) (kJ/mol)
O=C(Br)C(O)OC=CO: O=CCOC(=O)C(O)Br | -70 | -68
O=CCOC(O)C(=O)Br: O=CCOC(=O)C(O)Br | -50 | -50
O=C(OC=CO)C(O)Br: O=CCOC(=O)C(O)Br | -28 | -28
O=CCOC(O)=C(O)Br: O=CCOC(=O)C(O)Br | -115 | -117
COCN=C(O)Cc1ccc(C)cc1: COCNC(=O)Cc1ccc(C)cc1 | -54 | -57
COCNC(O)=Cc1ccc(C)cc1: COCNC(=O)Cc1ccc(C)cc1 | -92 | -94